## Calculated conformers (gas phase, atoms numbered as in the SMILES, hydrogens last, from a machine-learned potential, ±0.1 kcal/mol)

### CC(=O)N[C@@H]1CCC[C@@H]2CCCC[C@]2(CCCc2ccccc2)C1

conformer: shape | relative energy (kcal/mol)
1: C1-C2-N4-C5 180°; C2-N4-C5-C6 -159°; C13-C14-C15-C16 -62°; C14-C15-C16-C17 -174°; C15-C16-C17-C18 61°; C8 on C9 axial; C15 on C14 axial; C24 on C14 equatorial | 0.00
2: C1-C2-N4-C5 -178°; C2-N4-C5-C6 -150°; C13-C14-C15-C16 -55°; C14-C15-C16-C17 -173°; C15-C16-C17-C18 177° | 0.58
3: C1-C2-N4-C5 -175°; C2-N4-C5-C6 -156°; C13-C14-C15-C16 -177°; C14-C15-C16-C17 -165°; C15-C16-C17-C18 66°; C8 on C9 axial; C15 on C14 axial; C24 on C14 equatorial | 2.40
4: C1-C2-N4-C5 -179°; C2-N4-C5-C6 -79°; C13-C14-C15-C16 -59°; C14-C15-C16-C17 -178°; C15-C16-C17-C18 178°; C8 on C9 axial; C15 on C14 axial; C24 on C14 equatorial | 2.50
5: C1-C2-N4-C5 -180°; C2-N4-C5-C6 -81°; C13-C14-C15-C16 -59°; C14-C15-C16-C17 -179°; C15-C16-C17-C18 179° | 4.16

### CC(=O)N[C@@H]1CCC[C@H]2CCCC[C@@]2(CCCc2ccccc2)C1

1: C1-C2-N4-C5 -179°; C2-N4-C5-C6 -156°; C13-C14-C15-C16 176°; C14-C15-C16-C17 168°; C15-C16-C17-C18 -64°; C8 on C9 axial; C15 on C14 axial; C24 on C14 equatorial | 0.00
2: C1-C2-N4-C5 -174°; C2-N4-C5-C6 -156°; C13-C14-C15-C16 -173°; C14-C15-C16-C17 -166°; C15-C16-C17-C18 66°; C8 on C9 axial; C15 on C14 axial; C24 on C14 equatorial | 0.52
3: C1-C2-N4-C5 -178°; C2-N4-C5-C6 -154°; C13-C14-C15-C16 -172°; C14-C15-C16-C17 -170°; C15-C16-C17-C18 -179°; C8 on C9 axial; C15 on C14 axial; C24 on C14 equatorial | 1.87
4: C1-C2-N4-C5 179°; C2-N4-C5-C6 -75°; C13-C14-C15-C16 61°; C14-C15-C16-C17 -179°; C15-C16-C17-C18 179°; C8 on C9 axial; C15 on C14 axial; C24 on C14 equatorial | 2.22
5: C1-C2-N4-C5 -178°; C2-N4-C5-C6 -156°; C13-C14-C15-C16 -162°; C14-C15-C16-C17 -72°; C15-C16-C17-C18 -57°; C8 on C9 axial; C15 on C14 axial; C24 on C14 equatorial | 3.54

### CC(=O)N[C@@H]1CCC[C@H]2CCCC[C@]2(CCCc2ccccc2)C1

1: C1-C2-N4-C5 -180°; C2-N4-C5-C6 -152°; C13-C14-C15-C16 -58°; C14-C15-C16-C17 -168°; C15-C16-C17-C18 180°; C8 on C9 equatorial; C15 on C14 axial; C24 on C14 equatorial | 0.00
2: C1-C2-N4-C5 180°; C2-N4-C5-C6 -77°; C13-C14-C15-C16 -55°; C14-C15-C16-C17 -178°; C15-C16-C17-C18 -60°; C8 on C9 equatorial; C15 on C14 axial; C24 on C14 equatorial | 3.22
3: C1-C2-N4-C5 177°; C2-N4-C5-C6 -153°; C13-C14-C15-C16 -57°; C14-C15-C16-C17 -175°; C15-C16-C17-C18 -178°; C8 on C9 equatorial; C15 on C14 axial; C24 on C14 equatorial | 3.46
4: C1-C2-N4-C5 -179°; C2-N4-C5-C6 70°; C13-C14-C15-C16 -71°; C14-C15-C16-C17 177°; C15-C16-C17-C18 174°; C8 on C9 equatorial; C15 on C14 axial; C24 on C14 equatorial | 4.18
5: C1-C2-N4-C5 16°; C2-N4-C5-C6 -152°; C13-C14-C15-C16 -57°; C14-C15-C16-C17 -170°; C15-C16-C17-C18 64°; C8 on C9 equatorial; C15 on C14 axial; C24 on C14 equatorial | 5.85

### CC(=O)N[C@@H]1CCC[C@@H]2CCCS[C@@H]2S1

1: C1-C2-N4-C5 180°; C2-N4-C5-C6 -83°; C8 on C9 axial; S15 on C14 equatorial | 0.00
2: C1-C2-N4-C5 -177°; C2-N4-C5-C6 -82°; C8 on C9 equatorial; S15 on C14 axial | 1.50
3: C1-C2-N4-C5 15°; C2-N4-C5-C6 -158°; C8 on C9 axial; S15 on C14 equatorial | 2.10
4: C1-C2-N4-C5 15°; C2-N4-C5-C6 -155°; C8 on C9 equatorial; S15 on C14 axial | 3.62

### CC(=O)N[C@@H]1CCC[C@H]2CCCS[C@@H]2S1

1: C1-C2-N4-C5 -176°; C2-N4-C5-C6 -136°; C8 on C9 equatorial; S15 on C14 equatorial | 0.00
2: C1-C2-N4-C5 173°; C2-N4-C5-C6 62°; C8 on C9 equatorial; S15 on C14 equatorial | 2.32
3: C1-C2-N4-C5 -177°; C2-N4-C5-C6 -134° | 2.68
4: C1-C2-N4-C5 177°; C2-N4-C5-C6 -99° | 3.01
5: C1-C2-N4-C5 12°; C2-N4-C5-C6 -158° | 3.52

### CC(=O)N[C@@H]1CCC[C@@H]2NCCC[C@@H]2S1

1: C1-C2-N4-C5 -176°; C2-N4-C5-C6 -140°; C8 on C9 equatorial; S15 on C14 axial | 0.00
2: C1-C2-N4-C5 14°; C2-N4-C5-C6 -158°; C8 on C9 equatorial; S15 on C14 axial | 1.12
3: C1-C2-N4-C5 -178°; C2-N4-C5-C6 -85°; C8 on C9 equatorial; S15 on C14 axial | 1.87
4: C1-C2-N4-C5 16°; C2-N4-C5-C6 -156°; C8 on C9 equatorial; S15 on C14 axial | 4.28